Loss of water by substituent (computed, isolated molecules, 298.15 K, ±3 kJ/mol)

substituent,molecule,product,reaction enthalpy (kJ/mol)
formyl,COC(O)(O)CC=O,COC(O)=CC=O + O,17
ethynyl,C#CCC(O)(O)OC,C#CC=C(O)OC + O,57
propynyl,CC#CCC(O)(O)OC,CC#CC=C(O)OC + O,58
4-cyanophenyl,COC(O)(O)Cc1ccc(C#N)cc1,COC(O)=Cc1ccc(C#N)cc1 + O,66
H,COC(C)(O)O,C=C(O)OC + O,81
acetamido,COC(O)(O)CNC(C)=O,COC(O)=CNC(C)=O + O,85